Conformers, calculated (isolated molecules, atoms numbered as in the SMILES, hydrogens last, ±0.004 eV):

ONCc1cnc2c(n1)[C@H](Cl)C[C@@H](O)[C@@H]2F

conformer: shape | energy above the lowest (eV)
1: H17-O1-N2-C3 -127°; O1-N2-C3-C4 -58°; N2-C3-C4-C5 129°; C12-C13-O14-H26 -179° | 0.000
2: H17-O1-N2-C3 -126°; O1-N2-C3-C4 -166°; N2-C3-C4-C5 -118°; C12-C13-O14-H26 -179° | 0.044
3: H17-O1-N2-C3 -126°; O1-N2-C3-C4 -58°; N2-C3-C4-C5 127°; C12-C13-O14-H26 -173° | 0.048
4: H17-O1-N2-C3 127°; O1-N2-C3-C4 58°; N2-C3-C4-C5 -123°; C12-C13-O14-H26 -171° | 0.051

ONCc1nnsn1

1: H9-O1-N2-C3 -124°; O1-N2-C3-C4 -55°; N2-C3-C4-N5 -54° | 0.000
2: H9-O1-N2-C3 125°; O1-N2-C3-C4 169°; N2-C3-C4-N5 -53° | 0.046
3: H9-O1-N2-C3 126°; O1-N2-C3-C4 -77°; N2-C3-C4-N5 -69° | 0.079
4: H9-O1-N2-C3 65°; O1-N2-C3-C4 -61°; N2-C3-C4-N5 180°; hydrogen bond O1-H···N8 2.16 Å | 0.097

ONc1[nH]nnc1/C=N/[C@H]1CNCC[C@@H]2NCCC[C@@H]12

1: H21-O1-N2-C3 131°; O1-N2-C3-N4 -35°; N6-C7-C8-N9 177°; C8-N9-C10-C11 124°; C14 on C15 equatorial; C10 on C20 equatorial; hydrogen bond N2-H···N9 2.27 Å | 0.000
2: H21-O1-N2-C3 -132°; O1-N2-C3-N4 37°; N6-C7-C8-N9 -178°; C8-N9-C10-C11 126°; C14 on C15 equatorial; C10 on C20 equatorial; hydrogen bond N2-H···N9 2.27 Å | 0.004
3: H21-O1-N2-C3 -75°; O1-N2-C3-N4 -131°; N6-C7-C8-N9 -179°; C8-N9-C10-C11 120°; hydrogen bond O1-H···N9 1.86 Å | 0.039
4: H21-O1-N2-C3 132°; O1-N2-C3-N4 -40°; N6-C7-C8-N9 177°; C8-N9-C10-C11 -11°; hydrogen bond N2-H···N9 2.21 Å | 0.054
5: H21-O1-N2-C3 -70°; O1-N2-C3-N4 -132°; N6-C7-C8-N9 178°; C8-N9-C10-C11 108°; hydrogen bond O1-H···N9 1.80 Å | 0.072

ONc1[nH]nnc1OC(F)(F)F

1: H13-O1-N2-C3 127°; O1-N2-C3-N4 -19°; N6-C7-O8-C9 100°; C7-O8-C9-F10 -179° | 0.000
2: H13-O1-N2-C3 -133°; O1-N2-C3-N4 46°; N6-C7-O8-C9 97°; C7-O8-C9-F10 -58° | 0.019
3: H13-O1-N2-C3 -112°; O1-N2-C3-N4 -148°; N6-C7-O8-C9 -99°; C7-O8-C9-F10 -63° | 0.162
4: H13-O1-N2-C3 -116°; O1-N2-C3-N4 -137°; N6-C7-O8-C9 72°; C7-O8-C9-F10 -70° | 0.195

ONc1c(/C=N/[C@H]2CCCO2)ncc2ccccc12

1: H20-O1-N2-C3 -135°; O1-N2-C3-C4 -124°; C3-C4-C5-N6 -5°; C5-N6-C7-C8 -116°; hydrogen bond N2-H···N6 1.90 Å | 0.000
2: H20-O1-N2-C3 85°; O1-N2-C3-C4 -57°; C3-C4-C5-N6 8°; C5-N6-C7-C8 -116°; hydrogen bond O1-H···N6 1.73 Å | 0.035
3: H20-O1-N2-C3 -136°; O1-N2-C3-C4 -123°; C3-C4-C5-N6 -6°; C5-N6-C7-C8 -121°; hydrogen bond N2-H···N6 1.90 Å | 0.040
4: H20-O1-N2-C3 -86°; O1-N2-C3-C4 62°; C3-C4-C5-N6 -10°; C5-N6-C7-C8 -122°; hydrogen bond O1-H···N6 1.75 Å | 0.073

ONc1c(F)ccc2cccc(B(O)O)c12

1: H17-O1-N2-C3 -109°; O1-N2-C3-C4 -81°; C11-C12-B13-O14 -76°; C12-B13-O14-H24 -10°; C12-B13-O15-H25 -170°; hydrogen bond O1-H···O15 1.91 Å | 0.000
2: H17-O1-N2-C3 124°; O1-N2-C3-C4 106°; C11-C12-B13-O14 158°; C12-B13-O14-H24 8°; C12-B13-O15-H25 176°; hydrogen bond O1-H···O14 2.23 Å | 0.052
3: H17-O1-N2-C3 -114°; O1-N2-C3-C4 -65°; C11-C12-B13-O14 75°; C12-B13-O14-H24 -149°; C12-B13-O15-H25 175°; hydrogen bond O1-H···O14 1.84 Å | 0.151
4: H17-O1-N2-C3 -50°; O1-N2-C3-C4 87°; C11-C12-B13-O14 -114°; C12-B13-O14-H24 -27°; C12-B13-O15-H25 -174°; hydrogen bond O14-H···O1 1.93 Å | 0.221
5: H17-O1-N2-C3 77°; O1-N2-C3-C4 74°; C11-C12-B13-O14 -111°; C12-B13-O14-H24 8°; C12-B13-O15-H25 3°; hydrogen bond O1-H···O14 2.03 Å | 0.519